Geometry and vibrations, computed (isolated molecules, Å, at the energy minimum):

CNc1nccc2c1[C@@H](CCO)C[C@@H]1CC[C@@H]1O2, C14H20N2O2

38
CNc1nccc2c1[C@@H](CCO)C[C@@H]1CC[C@@H]1O2
C -0.544 -1.254 1.120
H 2.239 0.633 0.202
H 2.364 -2.703 -2.849
O 1.080 0.260 -2.183
H -3.414 2.098 2.733
N -1.994 1.594 1.330
H -0.872 -2.629 2.744
C -1.541 1.595 0.040
H -1.604 -1.075 0.933
N -2.204 2.389 -0.802
C 3.293 -1.383 -1.351
H 1.741 -2.347 -0.177
H -0.254 -2.082 0.475
H -0.342 1.826 -3.556
C -1.753 2.464 -2.060
H 2.716 -1.095 -3.529
H -0.877 -0.806 4.273
O -1.045 -0.649 3.343
H 2.229 -0.602 1.444
H -2.306 3.121 -2.719
H -4.062 1.945 1.085
H 4.027 -2.134 -1.070
C -0.672 1.757 -2.532
C -3.215 2.286 1.681
C 1.751 -0.293 0.511
C -0.403 0.811 -0.320
H -1.683 0.880 1.965
C 2.456 -1.641 -2.626
H 0.250 0.653 1.657
C 1.968 -1.346 -0.550
H 0.262 -1.623 -2.029
C 0.002 0.910 -1.644
C -0.398 -1.661 2.569
H -3.111 3.357 1.521
H 3.767 -0.404 -1.374
C 1.221 -1.123 -1.880
H 0.657 -1.736 2.850
C 0.270 0.009 0.773

Vibrational wavenumbers, cm⁻¹: 59, 61, 74, 94, 122, 134, 150, 165, 190, 211, 234, 250, 265, 268, 299, 317, 334, 381, 406, 460, 468, 503, 519, 557, 581, 635, 655, 678, 690, 735, 761, 790, 806, 829, 859, 883, 894, 912, 940, 952, 974, 978, 993, 1018, 1042, 1053, 1084, 1090, 1111, 1121, 1136, 1143, 1160, 1162, 1179, 1194, 1208, 1224, 1241, 1256, 1262, 1273, 1279, 1289, 1292, 1305, 1318, 1328, 1346, 1356, 1378, 1384, 1403, 1417, 1427, 1446, 1469, 1474, 1485, 1491, 1493, 1500, 1508, 1523, 1528, 1575, 1631, 1637, 3014, 3025, 3034, 3036, 3044, 3048, 3055, 3066, 3072, 3078, 3080, 3101, 3102, 3128, 3138, 3145, 3170, 3221, 3634, 3863
Zero-point energy: 863.4 kJ/mol
Entropy at 298.15 K (vibrations below 60 cm^-1 counted as 60): 540.1 J/(mol K)
Rotational constants (GHz): 0.573, 0.377, 0.242

CNc1nccc2c1[C@@H](CCO)C[C@@H]1CC[C@H]1O2, C14H20N2O2

38
CNc1nccc2c1[C@@H](CCO)C[C@@H]1CC[C@H]1O2
H -0.289 -4.528 -1.434
H 1.313 -4.064 0.488
H -2.481 1.879 2.196
C 1.999 3.682 -0.616
H 1.812 -1.423 0.891
H -1.798 2.033 0.581
C -0.591 -3.898 -0.603
H -0.055 -4.569 1.505
H 0.951 -1.360 2.427
H -1.884 -0.311 1.243
O -0.623 2.669 2.164
H 2.038 1.932 0.473
C 0.244 0.070 0.994
C -0.967 0.331 -2.658
C -0.083 -2.403 0.840
C -0.469 1.582 -2.934
C 0.607 1.695 -0.927
H 2.618 3.474 -1.489
H -1.072 -2.331 1.297
C -0.264 -2.408 -0.665
H 1.224 4.380 -0.916
C 0.256 -3.906 0.704
H -0.691 2.070 -3.874
N 0.331 2.254 -2.098
C 0.822 -1.315 1.344
C -1.108 0.314 1.690
H 0.710 -2.267 -1.147
H 2.603 4.134 0.167
O -1.185 -1.500 -1.236
N 1.385 2.480 -0.063
C -0.660 -0.251 -1.426
C -1.566 1.765 1.617
C 0.115 0.435 -0.483
H -1.010 0.028 2.741
H -1.574 -0.215 -3.363
H 0.925 0.785 1.450
H -1.645 -4.050 -0.377
H 0.062 2.806 1.496

Vibrational wavenumbers, cm⁻¹: 56, 72, 83, 114, 131, 171, 179, 183, 196, 236, 250, 275, 276, 302, 320, 353, 391, 421, 451, 477, 499, 538, 548, 582, 597, 655, 667, 675, 692, 745, 796, 805, 823, 836, 848, 856, 896, 912, 937, 958, 978, 982, 1007, 1039, 1055, 1076, 1088, 1105, 1116, 1122, 1138, 1149, 1159, 1171, 1173, 1190, 1214, 1222, 1226, 1244, 1256, 1262, 1271, 1287, 1300, 1309, 1322, 1339, 1347, 1379, 1400, 1409, 1414, 1422, 1437, 1454, 1465, 1480, 1486, 1491, 1494, 1500, 1508, 1513, 1514, 1532, 1615, 1630, 3008, 3016, 3021, 3028, 3039, 3059, 3070, 3076, 3079, 3082, 3091, 3102, 3118, 3138, 3148, 3156, 3178, 3221, 3591, 3681
Zero-point energy: 867.3 kJ/mol
Entropy at 298.15 K (vibrations below 60 cm^-1 counted as 60): 522.0 J/(mol K)
Rotational constants (GHz): 0.651, 0.337, 0.273

CNc1nccc2c1[C@@H](CCO)C[C@H]1CC[C@@H]1O2, C14H20N2O2

38
CNc1nccc2c1[C@@H](CCO)C[C@H]1CC[C@@H]1O2
C -1.521 1.297 1.950
H 0.959 4.051 -0.133
C 0.382 -0.641 -0.783
H 3.090 3.180 -1.148
H -2.515 -1.863 -2.262
C -0.218 -0.188 0.542
H 1.066 -2.424 0.999
C 0.861 3.626 -1.130
H 1.702 1.698 0.267
H -2.378 -1.332 -0.589
C -1.817 -1.737 -1.436
C 2.133 2.822 -1.515
N 0.175 -2.410 1.468
H 2.191 2.663 -2.592
H -1.991 2.257 2.099
H -0.261 -1.117 -2.774
H -1.187 0.203 -2.055
N -0.992 -0.891 2.748
O -0.891 2.089 -0.124
H 0.480 4.372 -1.822
H 0.727 -1.664 -0.659
C 0.152 2.269 -1.065
C -0.832 1.052 0.756
C -0.720 -0.762 -1.848
H 2.525 -0.274 -0.845
C 1.494 1.608 -0.802
H 1.682 0.117 -2.334
O -1.318 -3.028 -1.129
H -2.111 0.458 3.825
C 0.157 -3.276 2.639
H 0.634 -4.214 2.365
C -0.342 -1.114 1.613
H -0.217 2.004 -2.058
H 0.669 -2.836 3.496
C 1.613 0.172 -1.245
H -0.935 -2.997 -0.243
C -1.580 0.302 2.894
H -0.870 -3.471 2.932

Vibrational wavenumbers, cm⁻¹: 50, 71, 81, 95, 138, 156, 170, 180, 196, 217, 241, 270, 278, 309, 320, 338, 387, 408, 454, 474, 516, 534, 539, 577, 592, 652, 656, 683, 688, 741, 792, 801, 816, 831, 841, 863, 886, 925, 936, 956, 979, 983, 1019, 1039, 1056, 1075, 1084, 1102, 1112, 1119, 1138, 1151, 1160, 1173, 1179, 1184, 1208, 1225, 1234, 1244, 1260, 1265, 1274, 1280, 1305, 1312, 1324, 1344, 1354, 1378, 1400, 1403, 1411, 1414, 1432, 1447, 1464, 1479, 1487, 1490, 1498, 1500, 1509, 1512, 1513, 1533, 1616, 1634, 3019, 3026, 3035, 3038, 3042, 3053, 3068, 3074, 3080, 3089, 3094, 3112, 3117, 3136, 3149, 3156, 3177, 3220, 3594, 3693
Zero-point energy: 866.9 kJ/mol
Entropy at 298.15 K (vibrations below 60 cm^-1 counted as 60): 525.9 J/(mol K)
Rotational constants (GHz): 0.635, 0.345, 0.287

CNc1nccc2sc(C#Cc3n[nH]cc3Cl)cc12, C13H9ClN4S

28
CNc1nccc2sc(C#Cc3n[nH]cc3Cl)cc12
N 0.944 -3.908 -1.508
N -1.850 5.641 2.289
C 0.099 1.752 0.575
H -0.393 7.163 2.647
N -1.904 4.385 1.830
C -0.634 4.081 1.540
C 0.216 5.175 1.827
C 0.105 -3.022 -0.998
H -2.704 6.087 2.569
S 2.163 0.281 -0.462
C 2.740 -2.287 -1.447
C 0.515 0.509 0.054
C 1.843 -1.353 -0.911
C -0.259 2.819 1.020
H -1.859 -2.688 -0.667
H -2.695 -4.810 -0.970
C -1.656 -4.691 -1.267
C 0.510 -1.697 -0.670
H -1.070 -5.500 -0.842
H -1.577 -4.756 -2.354
C 2.227 -3.535 -1.714
H -1.280 -0.655 0.171
C -0.240 -0.620 -0.112
Cl 1.906 5.240 1.618
N -1.181 -3.421 -0.758
C -0.604 6.165 2.308
H 2.866 -4.303 -2.129
H 3.775 -2.051 -1.642

Vibrational wavenumbers, cm⁻¹: 8, 25, 36, 78, 90, 104, 146, 174, 186, 208, 218, 239, 273, 276, 315, 366, 383, 403, 450, 457, 477, 526, 528, 530, 568, 577, 593, 621, 650, 689, 713, 721, 744, 780, 796, 803, 840, 880, 925, 947, 968, 1055, 1080, 1086, 1106, 1156, 1166, 1178, 1200, 1230, 1245, 1296, 1304, 1324, 1368, 1383, 1424, 1452, 1474, 1487, 1492, 1502, 1516, 1547, 1563, 1578, 1599, 1631, 2288, 3036, 3115, 3151, 3180, 3216, 3219, 3284, 3657, 3684
Zero-point energy: 523.8 kJ/mol
Entropy at 298.15 K (vibrations below 60 cm^-1 counted as 60): 553.9 J/(mol K)
Rotational constants (GHz): 0.787, 0.117, 0.102